Computed positions (Å), molecules relaxed and distorted. Atoms in the order of the SMILES, hydrogens last

O=C[C@@H](O)[C@H](O)[N+](=O)[O-]

Relaxed:
atom x y z
O1 -1.461 0.105 -2.324
C2 -1.187 0.672 -1.296
C3 -0.697 -0.103 -0.093
O4 -0.546 -1.453 -0.412
C5 0.657 0.453 0.352
O6 1.665 0.152 -0.512
N7 0.924 -0.130 1.744
O8 0.231 0.326 2.640
O9 1.763 -0.998 1.845
H10 -1.293 1.761 -1.186
H11 -1.414 0.042 0.723
H12 -0.882 -1.557 -1.314
H13 0.620 1.527 0.517
H14 1.620 -0.798 -0.683

41.7 kcal/mol higher:
atom x y z
O1 -1.489 0.048 -2.297
C2 -1.166 0.708 -1.196
C3 -0.665 -0.027 -0.063
O4 -0.398 -1.421 -0.402
C5 0.670 0.415 0.425
O6 1.763 0.089 -0.509
N7 0.888 -0.163 1.717
O8 0.226 0.305 2.723
O9 1.720 -0.875 1.798
H10 -1.157 1.754 -1.137
H11 -1.389 0.097 0.730
H12 -0.827 -1.633 -1.251
H13 0.634 1.533 0.570
H14 1.536 -0.790 -0.782

O=C1C=CC(=O)C(B(O)O)=C1

Relaxed:
atom x y z
O1 -0.894 1.328 -2.860
C2 -0.446 0.606 -1.985
C3 0.237 -0.660 -2.316
C4 0.730 -1.442 -1.347
C5 0.605 -1.068 0.077
O6 1.071 -1.808 0.938
C7 -0.082 0.197 0.436
B8 -0.233 0.612 1.954
O9 -0.872 1.784 2.207
O10 0.241 -0.153 2.961
C11 -0.569 0.968 -0.556
H12 0.314 -0.908 -3.364
H13 1.238 -2.376 -1.548
H14 -0.925 1.965 3.148
H15 0.667 -0.945 2.601
H16 -1.080 1.899 -0.344

37.1 kcal/mol higher:
atom x y z
O1 -0.929 1.295 -2.885
C2 -0.443 0.664 -1.956
C3 0.293 -0.704 -2.338
C4 0.770 -1.383 -1.378
C5 0.578 -1.077 0.047
O6 1.007 -1.865 0.984
C7 -0.147 0.247 0.381
B8 -0.228 0.660 1.986
O9 -0.911 1.758 2.226
O10 0.244 -0.219 2.963
C11 -0.570 0.972 -0.526
H12 0.259 -0.945 -3.354
H13 1.216 -2.268 -1.516
H14 -0.929 2.007 3.123
H15 0.596 -0.954 2.594
H16 -1.078 1.921 -0.284

C=C/C=C\N[C@@H](C=C)CC(=O)O

Relaxed:
atom x y z
C1 -3.555 2.065 1.500
C2 -2.400 1.587 1.015
C3 -1.160 1.546 1.764
C4 0.019 1.103 1.287
N5 0.281 0.682 -0.008
C6 1.342 -0.301 -0.187
C7 0.986 -1.656 0.365
C8 1.672 -2.252 1.338
C9 1.736 -0.363 -1.659
C10 0.628 -0.809 -2.574
O11 -0.542 -0.881 -2.292
O12 1.092 -1.110 -3.799
H13 -4.453 2.069 0.902
H14 -3.618 2.459 2.506
H15 -2.393 1.208 -0.001
H16 -1.179 1.912 2.782
H17 0.890 1.109 1.930
H18 -0.537 0.447 -0.551
H19 2.213 0.067 0.360
H20 0.105 -2.128 -0.054
H21 1.381 -3.217 1.726
H22 2.545 -1.783 1.776
H23 2.043 0.628 -1.998
H24 2.583 -1.032 -1.802
H25 0.324 -1.351 -4.332

198.3 kcal/mol higher:
atom x y z
C1 -3.805 2.203 1.592
C2 -2.267 1.601 0.991
C3 -1.174 1.543 1.764
C4 -0.150 0.990 1.277
N5 0.239 0.568 -0.106
C6 1.303 -0.247 -0.133
C7 0.995 -1.598 0.531
C8 1.542 -2.315 1.376
C9 1.784 -0.474 -1.491
C10 0.770 -0.725 -2.502
O11 -0.568 -0.820 -2.215
O12 1.068 -1.108 -3.991
H13 -4.486 1.990 0.882
H14 -3.771 2.606 2.512
H15 -2.396 1.071 0.106
H16 -1.029 1.957 2.841
H17 0.808 1.143 1.931
H18 -0.563 0.275 -0.482
H19 2.328 0.050 0.355
H20 0.017 -2.015 -0.158
H21 1.428 -3.252 1.863
H22 2.380 -1.724 1.721
H23 2.059 0.705 -1.822
H24 2.543 -1.185 -1.595
H25 0.302 -1.355 -4.239

CC(C)(C)NC(=S)NF

Relaxed:
atom x y z
C1 -0.343 0.771 1.597
C2 -0.573 0.251 0.182
C3 -1.260 1.323 -0.655
C4 -1.421 -1.016 0.187
N5 0.720 0.008 -0.489
C6 1.679 -0.844 -0.150
S7 1.769 -1.926 1.097
N8 2.849 -0.743 -0.931
F9 2.568 -0.223 -2.233
H10 0.256 1.680 1.575
H11 0.166 0.029 2.206
H12 -1.305 1.001 2.054
H13 -2.226 1.563 -0.217
H14 -0.664 2.236 -0.686
H15 -1.426 0.973 -1.675
H16 -2.392 -0.793 0.630
H17 -0.944 -1.803 0.764
H18 -1.579 -1.371 -0.831
H19 0.905 0.550 -1.319
H20 3.222 -1.669 -1.106

8.6 kcal/mol higher:
atom x y z
C1 -0.379 0.736 1.582
C2 -0.608 0.207 0.227
C3 -1.236 1.324 -0.649
C4 -1.412 -0.993 0.165
N5 0.726 0.021 -0.483
C6 1.666 -0.862 -0.150
S7 1.777 -1.919 1.109
N8 2.834 -0.732 -0.948
F9 2.526 -0.224 -2.239
H10 0.245 1.690 1.561
H11 0.116 0.042 2.177
H12 -1.308 0.997 2.043
H13 -2.228 1.556 -0.230
H14 -0.683 2.249 -0.691
H15 -1.420 0.981 -1.688
H16 -2.408 -0.819 0.624
H17 -0.977 -1.796 0.741
H18 -1.581 -1.358 -0.860
H19 0.922 0.505 -1.334
H20 3.227 -1.686 -1.093

C=C/C=C(/C#N)C(=O)c1ccc(F)cc1

233.9 kcal/mol higher:
atom x y z
C1 -0.916 1.484 4.093
C2 -0.726 1.367 2.841
C3 -0.772 -0.056 2.545
C4 -0.873 -0.654 1.155
C5 -0.744 -1.982 1.156
N6 -0.806 -3.073 0.895
C7 -0.705 0.481 -0.084
O8 -1.573 1.299 0.100
C9 -0.058 0.012 -1.297
C10 -0.186 0.601 -2.533
C11 0.473 0.245 -3.489
C12 1.718 -0.687 -3.245
F13 2.185 -0.704 -4.580
C14 2.028 -1.159 -2.328
C15 1.154 -0.931 -0.990
H16 -0.942 0.815 4.860
H17 -0.792 2.722 4.406
H18 -0.761 2.077 2.108
H19 -0.795 -0.947 3.191
H20 -1.057 1.263 -2.620
H21 0.240 0.867 -4.466
H22 2.711 -1.894 -2.129
H23 1.423 -1.471 -0.045

Relaxed:
atom x y z
C1 -0.852 1.592 4.210
C2 -0.815 1.281 2.906
C3 -0.824 -0.101 2.479
C4 -0.784 -0.554 1.204
C5 -0.786 -1.970 0.986
N6 -0.797 -3.115 0.806
C7 -0.781 0.356 0.007
O8 -1.446 1.374 0.024
C9 0.043 -0.007 -1.175
C10 -0.260 0.609 -2.392
C11 0.494 0.342 -3.522
C12 1.562 -0.536 -3.408
F13 2.296 -0.795 -4.496
C14 1.897 -1.152 -2.217
C15 1.123 -0.886 -1.095
H16 -0.900 0.822 4.968
H17 -0.843 2.620 4.541
H18 -0.789 2.055 2.153
H19 -0.842 -0.844 3.268
H20 -1.091 1.298 -2.433
H21 0.274 0.796 -4.476
H22 2.742 -1.823 -2.179
H23 1.379 -1.362 -0.160

CCCOC(=O)/C=C\S

Relaxed:
atom x y z
C1 2.600 0.533 -1.206
C2 2.268 0.879 0.238
C3 1.152 0.031 0.801
O4 -0.036 0.327 0.045
C5 -1.129 -0.361 0.406
O6 -1.122 -1.180 1.305
C7 -2.278 0.016 -0.418
C8 -3.516 -0.497 -0.294
S9 -4.119 -1.692 0.802
H10 2.903 -0.510 -1.293
H11 1.736 0.687 -1.849
H12 3.414 1.152 -1.579
H13 1.990 1.930 0.323
H14 3.145 0.729 0.872
H15 1.367 -1.033 0.709
H16 0.960 0.250 1.850
H17 -2.099 0.764 -1.176
H18 -4.285 -0.137 -0.964
H19 -2.949 -1.889 1.432

8.2 kcal/mol higher:
atom x y z
C1 2.579 0.511 -1.164
C2 2.270 0.923 0.254
C3 1.172 0.020 0.817
O4 -0.030 0.321 0.054
C5 -1.096 -0.348 0.429
O6 -1.140 -1.191 1.341
C7 -2.285 0.012 -0.389
C8 -3.522 -0.502 -0.275
S9 -4.116 -1.694 0.822
H10 2.884 -0.464 -1.317
H11 1.705 0.683 -1.856
H12 3.437 1.168 -1.568
H13 1.997 1.920 0.277
H14 3.135 0.744 0.861
H15 1.378 -1.045 0.690
H16 0.988 0.230 1.851
H17 -2.106 0.746 -1.175
H18 -4.273 -0.143 -0.959
H19 -2.966 -1.898 1.461

C/C=C\CON=O

Relaxed:
atom x y z
C1 0.848 -1.605 -0.662
C2 0.326 -1.189 0.676
C3 0.040 0.048 1.091
C4 0.191 1.300 0.295
O5 -1.078 1.967 0.139
N6 -1.733 1.436 -0.994
O7 -2.797 1.911 -1.126
H8 0.209 -2.379 -1.088
H9 0.901 -0.785 -1.373
H10 1.845 -2.037 -0.564
H11 0.164 -1.995 1.383
H12 -0.345 0.182 2.095
H13 0.811 2.025 0.818
H14 0.615 1.122 -0.689

6.3 kcal/mol higher:
atom x y z
C1 0.874 -1.589 -0.656
C2 0.316 -1.177 0.685
C3 0.046 0.023 1.081
C4 0.211 1.305 0.277
O5 -1.135 1.960 0.141
N6 -1.724 1.475 -1.015
O7 -2.807 1.895 -1.115
H8 0.238 -2.400 -1.076
H9 0.892 -0.828 -1.362
H10 1.856 -2.015 -0.566
H11 0.196 -2.015 1.386
H12 -0.328 0.155 2.101
H13 0.772 1.986 0.818
H14 0.631 1.123 -0.679

SC/C=C\Cc1ccccc1

Relaxed:
atom x y z
S1 -2.584 -1.975 1.343
C2 -2.919 -0.263 0.803
C3 -2.548 -0.062 -0.626
C4 -1.519 0.665 -1.075
C5 -0.529 1.434 -0.243
C6 0.770 0.672 -0.118
C7 1.729 0.731 -1.127
C8 2.900 -0.015 -1.040
C9 3.126 -0.830 0.064
C10 2.178 -0.891 1.080
C11 1.007 -0.145 0.986
H12 -1.307 -1.997 0.942
H13 -3.992 -0.146 0.948
H14 -2.413 0.429 1.470
H15 -3.147 -0.606 -1.345
H16 -1.336 0.672 -2.143
H17 -0.338 2.398 -0.716
H18 -0.926 1.637 0.751
H19 1.560 1.368 -1.986
H20 3.634 0.042 -1.831
H21 4.036 -1.408 0.135
H22 2.350 -1.515 1.945
H23 0.275 -0.193 1.783

36.9 kcal/mol higher:
atom x y z
S1 -2.570 -1.876 1.320
C2 -2.949 -0.233 0.742
C3 -2.543 -0.037 -0.624
C4 -1.580 0.694 -1.028
C5 -0.554 1.463 -0.266
C6 0.799 0.681 -0.086
C7 1.643 0.646 -1.135
C8 2.966 -0.056 -1.047
C9 3.110 -0.827 0.014
C10 2.120 -0.822 1.072
C11 1.038 -0.118 0.992
H12 -1.354 -1.923 0.902
H13 -3.997 -0.142 0.957
H14 -2.263 0.401 1.415
H15 -3.162 -0.573 -1.312
H16 -1.359 0.689 -2.109
H17 -0.344 2.411 -0.640
H18 -0.964 1.655 0.754
H19 1.503 1.310 -1.928
H20 3.694 0.078 -1.826
H21 4.026 -1.240 0.154
H22 2.360 -1.510 1.960
H23 0.286 -0.209 1.711